Distorted molecules: calculated positions (Å) and forces (meV/Å, ±9); atoms in the order of the SMILES, hydrogens last

# S=C(S)Cc1ccc(Cl)cc1

Energy above the relaxed shape: 914 meV

atom	x (Å)	y (Å)	z (Å)	Fx (meV/Å)	Fy (meV/Å)	Fz (meV/Å)
S1	-1.231	2.165	2.470	-277	-341	-350
C2	-1.721	0.909	1.532	709	1103	-976
S3	-2.303	-0.578	2.100	-509	-456	1399
C4	-1.539	0.903	-0.017	-171	-575	996
C5	-0.239	0.203	-0.358	657	1256	-274
C6	-0.241	-1.154	-0.822	-2672	3563	1880
C7	0.891	-1.708	-1.159	3920	-2747	-989
C8	2.159	-1.066	-1.087	-4343	1768	505
Cl9	3.552	-1.719	-1.523	3345	-2277	-1151
C10	2.154	0.245	-0.744	-1242	2792	1864
C11	0.966	0.959	-0.293	97	-4481	-1775
H12	-2.316	-0.219	3.440	59	-349	-1023
H13	-1.548	1.916	-0.360	265	652	-15
H14	-2.386	0.433	-0.518	6	-310	224
H15	-1.204	-1.638	-0.780	88	-408	-348
H16	0.928	-2.738	-1.461	-132	-381	-177
H17	3.070	0.804	-0.666	352	-59	-222
H18	1.041	1.959	-0.003	-155	1251	435

# CN(/C=C\c1ccco1)CCC#N

Energy above the relaxed shape: 1596 meV

atom	x (Å)	y (Å)	z (Å)	Fx (meV/Å)	Fy (meV/Å)	Fz (meV/Å)
C1	3.032	-0.389	0.091	-1953	2149	2372
N2	1.551	-0.007	-0.101	4951	4440	3137
C3	1.093	1.036	0.841	2841	-4554	-2843
C4	-0.131	1.427	0.958	-3598	1852	-1355
C5	-1.263	1.358	-0.031	-652	-572	5036
C6	-1.493	1.318	-1.324	2097	-669	-2386
C7	-2.856	1.136	-1.539	-2977	342	-2184
C8	-3.474	1.233	-0.334	1580	-940	-709
O9	-2.568	1.251	0.649	2368	955	-424
C10	0.832	-0.990	-0.652	-6261	-151	-201
C11	-0.057	-1.720	0.412	599	-2469	-891
C12	0.796	-2.438	1.388	310	-234	1006
N13	1.429	-2.959	2.223	-637	571	-1126
H14	3.183	-1.172	0.860	-170	401	-444
H15	3.577	0.545	0.376	-409	-872	-96
H16	3.380	-0.669	-0.831	919	-916	-2145
H17	1.880	1.323	1.501	196	245	356
H18	-0.262	2.137	1.733	-532	546	665
H19	-0.683	1.280	-2.063	-614	271	303
H20	-3.408	1.013	-2.525	1008	330	1495
H21	-4.458	1.143	-0.027	-1637	-57	341
H22	1.411	-1.654	-1.174	1522	-1710	-1054
H23	0.057	-0.595	-1.397	910	-474	692
H24	-0.677	-2.519	-0.089	460	904	425
H25	-0.706	-1.084	0.977	-321	610	30

# NC(=O)N1C[C@@H]1O

Energy above the relaxed shape: 3296 meV

atom	x (Å)	y (Å)	z (Å)	Fx (meV/Å)	Fy (meV/Å)	Fz (meV/Å)
N1	1.909	-1.070	0.178	-547	-1138	-1119
C2	0.827	-0.564	0.908	1321	-1704	-9868
O3	0.984	-0.063	1.892	429	3660	9692
N4	-0.204	-0.450	0.009	-5897	1511	-312
C5	-1.419	0.785	0.634	9984	-114	-5780
C6	-0.580	0.774	-0.802	2511	425	4215
O7	-1.146	0.583	-2.028	3521	4262	94
H8	2.553	-1.513	0.765	1325	-472	928
H9	1.682	-1.685	-0.603	-112	402	390
H10	-2.276	0.436	0.513	-7325	-2890	-163
H11	-0.899	1.313	1.332	553	1195	2110
H12	0.381	1.398	-0.799	-1932	-212	-471
H13	-1.651	-0.115	-1.869	-3833	-4925	284

# C#CCCC(=O)OCS

Energy above the relaxed shape: 485 meV

atom	x (Å)	y (Å)	z (Å)	Fx (meV/Å)	Fy (meV/Å)	Fz (meV/Å)
C1	3.364	2.143	-1.564	-8333	-3343	6667
C2	2.403	1.765	-0.790	5023	1999	-4022
C3	1.305	1.315	0.061	8	3	7
C4	0.677	0.033	-0.473	-7	-49	-70
C5	-0.472	-0.421	0.381	-30	-29	27
O6	-0.886	0.149	1.358	5	3	-9
O7	-0.999	-1.568	-0.089	21	31	1
C8	-2.127	-2.056	0.642	15	-11	-6
S9	-3.657	-1.182	0.293	-5	27	12
H10	4.091	2.440	-2.144	3295	1344	-2620
H11	1.667	1.152	1.076	13	7	-2
H12	0.547	2.095	0.126	-2	11	-4
H13	0.307	0.173	-1.489	11	4	20
H14	1.409	-0.773	-0.524	-5	17	0
H15	-2.263	-3.078	0.304	0	1	6
H16	-1.914	-2.027	1.705	-1	3	3
H17	-3.389	-0.133	1.077	-6	-19	-12